**Dissociation curves (calculated, isolated molecules, molecules kept rigid in the shapes that they have in contact, zero with the same shapes far apart, from a machine-learned potential, ±0.1 kcal/mol)**

ammonia, N and [SiH4], N···Si

distance (Å): energy (kcal/mol)
2.77: -1.2
2.97: -2.1
3.17: -2.3
3.37: -2.2
3.57: -1.9
3.87: -1.4
4.17: -1.0
4.67: -0.6
5.17: -0.3
6.17: -0.1
7.17: -0.1
9.17: 0.0

dimethylamine, CNC and methylphosphine, CP, N···P

2.89: -2.0
3.09: -3.3
3.29: -3.6
3.49: -3.4
3.69: -3.0
3.99: -2.4
4.29: -1.8
4.79: -1.1
5.29: -0.6
6.29: -0.2
7.29: -0.1
9.29: 0.0

methanethiol, CS and bromine, BrBr, S···Br

2.49: -2.2
2.69: -5.8
2.89: -6.6
3.09: -6.2
3.29: -5.3
3.59: -3.9
3.89: -2.7
4.39: -1.5
4.89: -0.8
5.89: -0.2
6.89: -0.1
8.89: 0.0

CC(C)[C@@H]1C=N1 and N-methylacetamide, CNC(C)=O, N···H

1.70: -3.4
1.90: -6.4
2.10: -7.0
2.30: -6.7
2.50: -5.9
2.80: -4.6
3.10: -3.6
3.60: -2.3
4.10: -1.6
5.10: -0.8
6.10: -0.5
8.10: -0.2

aniline, Nc1ccccc1 and butane, CCCC, C···C

3.21: -2.0
3.41: -3.8
3.61: -4.2
3.81: -4.0
4.01: -3.5
4.31: -2.7
4.61: -2.0
5.11: -1.2
5.61: -0.7
6.61: -0.3
7.61: -0.1
9.61: 0.0

COCCC=O and ethanol, CCO, O···H

1.53: -3.4
1.73: -7.2
1.93: -8.0
2.13: -7.6
2.33: -6.7
2.63: -5.2
2.93: -3.9
3.43: -2.5
3.93: -1.6
4.93: -0.7
5.93: -0.4
7.93: -0.1